## Proton affinities, computed (isolated molecules, 298.15 K, machine-learned potential, ±0.5 kcal/mol)

### C[Si](C)(C)CC(=N)B(O)O

ion formed: atom | proton affinity (kcal/mol)
- C[Si](C)(C)CC(=[NH2+])B(O)O: N | 232.6
- C[Si](C)(C)CC(=N)B(O)[OH2+]: O | 182.3

### Cc1ccc(C(=N)COC(F)(F)F)cc1

- Cc1ccc(C(=[NH2+])COC(F)(F)F)cc1: N | 226.1

### Cc1ccc(C(=N)CP(C)C)cc1

- Cc1ccc(C(=N)C[PH+](C)C)cc1: P | 237.3
- Cc1ccc(C(=[NH2+])CP(C)C)cc1: N | 236.3

### N#CCC(=N)CC(N)=O

- N#CCC(=[NH2+])CC(N)=O: N | 220.7
- N#CCC(=N)CC(N)=[OH+]: O | 216.0
- N=C(CC#[NH+])CC(N)=O: N | 197.6

### N#CCCC(=N)C1CO1

- N#CCCC(=[NH2+])C1CO1: N | 217.9
- N=C(CCC#[NH+])C1CO1: N | 191.4

### N#Cc1ccc(C(=N)CC2CC2)cc1

- N#Cc1ccc(C(=[NH2+])CC2CC2)cc1: N | 224.4
- N=C(CC1CC1)c1ccc(C#[NH+])cc1: N | 196.8

### N#Cc1ccc(C(=N)CC2CCC2)cc1

- N#Cc1ccc(C(=[NH2+])CC2CCC2)cc1: N | 223.8
- N=C(CC1CCC1)c1ccc(C#[NH+])cc1: N | 196.6

### N#Cc1ccc(C(=N)CCCl)cc1

- N#Cc1ccc(C(=[NH2+])CCCl)cc1: N | 219.9
- N=C(CCCl)c1ccc(C#[NH+])cc1: N | 194.5

### N#Cc1ccc(CC=N)cc1

- N#Cc1ccc(CC=[NH2+])cc1: N | 216.0
- N=CCc1ccc(C#[NH+])cc1: N | 198.3

### N=C(Br)CC(N)=O

- NC(=O)CC(=[NH2+])Br: N | 218.6
- N=C(Br)CC(N)=[OH+]: O | 216.5

### N=C(Br)Cc1ccccc1

- [NH2+]=C(Br)Cc1ccccc1: N | 215.8

### N=C(C=O)CB(O)O

- [NH2+]=C(C=O)CB(O)O: N | 217.9
- N=C(C=[OH+])CB(O)O: O | 196.5
- N=C(C=O)CB(O)[OH2+]: O | 180.7